Computed conformers (isolated molecules, atoms numbered as in the SMILES, hydrogens last, ±0.1 kcal/mol)

C#CC[C@@H]1C(=O)N[C@@H]1Cl:

conformer: shape | relative energy (kcal/mol)
1: C2-C3-C4-C5 177° | 0.00
2: C2-C3-C4-C5 -80° | 1.28
3: C2-C3-C4-C5 35° | 1.99

15
C#CC[C@@H]1C(=O)N[C@@H]1Cl conformer 1, 0.00 kcal/mol
C 0.9991 -2.3435 -1.8829
C 1.1110 -1.4217 -1.1154
C 1.2050 -0.2872 -0.2002
C -0.0465 0.5698 -0.2362
C -0.0917 1.7559 0.7432
O 0.6036 2.7006 0.9842
N -1.2903 1.3146 1.2591
C -1.3338 0.0970 0.4966
Cl -1.1722 -1.3806 1.4882
H 0.9115 -3.1612 -2.5543
H 1.3863 -0.6443 0.8133
H 2.0508 0.3429 -0.4773
H -0.2686 0.8847 -1.2548
H -1.8419 1.6212 2.0434
H -2.2223 -0.0483 -0.1069

15
C#CC[C@@H]1C(=O)N[C@@H]1Cl conformer 2, 1.28 kcal/mol
C 0.2175 1.2201 3.0223
C -0.1024 0.4860 2.1230
C -0.4713 -0.4015 1.0229
C 0.4420 -0.2010 -0.1768
C 0.1429 1.0108 -1.0835
O 0.0709 2.1971 -0.9539
N -0.0117 0.1796 -2.1751
C 0.1828 -1.0438 -1.4561
Cl -1.2561 -2.1096 -1.4112
H 0.4911 1.8753 3.8110
H -0.4083 -1.4393 1.3528
H -1.5078 -0.2229 0.7379
H 1.4882 -0.2330 0.1229
H -0.2731 0.3536 -3.1313
H 0.9953 -1.6714 -1.8050

15
C#CC[C@@H]1C(=O)N[C@@H]1Cl conformer 3, 1.99 kcal/mol
C 2.5984 0.0968 -0.7572
C 1.7071 0.5568 -0.0911
C 0.6301 1.0766 0.7493
C -0.6378 0.2320 0.7224
C -0.4486 -1.2921 0.5995
O 0.0469 -2.1552 1.2640
N -1.1318 -1.3045 -0.5961
C -1.4449 0.0964 -0.5988
Cl -0.8557 1.0115 -2.0106
H 3.3825 -0.3059 -1.3483
H 0.3880 2.0976 0.4511
H 0.9839 1.1151 1.7797
H -1.2824 0.4981 1.5587
H -1.4335 -2.0540 -1.1962
H -2.5021 0.3308 -0.5266

CS(=O)(=O)[C@H]1[C@@H]2[C@@H](c3ccc(F)cc3)[C@@H]21:

1: C1-S2-C5-C6 -149°; C6-C7-C8-C9 139° | 0.00
2: C1-S2-C5-C6 -43°; C6-C7-C8-C9 -56° | 2.96

N#C[C@@H](CC1CC1)c1ccccc1:

1: C2-C3-C4-C5 -60°; C3-C4-C5-C6 -150°; C2-C3-C8-C9 -30° | 0.00
2: C2-C3-C4-C5 61°; C3-C4-C5-C6 86°; C2-C3-C8-C9 160° | 0.16
3: C2-C3-C4-C5 66°; C3-C4-C5-C6 -85°; C2-C3-C8-C9 157° | 0.24
4: C2-C3-C4-C5 -60°; C3-C4-C5-C6 157°; C2-C3-C8-C9 -32° | 0.40

CN(C)CC(=O)/C=C/C(N)=O:

1: C1-N2-C4-C5 -169°; N2-C4-C5-O6 -140°; C4-C5-C7-C8 -179°; C7-C8-C9-N10 -180°; C8-C9-N10-H22 0° | 0.00
2: C1-N2-C4-C5 176°; N2-C4-C5-O6 126°; C4-C5-C7-C8 3°; C7-C8-C9-N10 -178°; C8-C9-N10-H22 7° | 0.76
3: C1-N2-C4-C5 168°; N2-C4-C5-O6 137°; C4-C5-C7-C8 178°; C7-C8-C9-N10 24°; C8-C9-N10-H22 19° | 1.32
4: C1-N2-C4-C5 -172°; N2-C4-C5-O6 -122°; C4-C5-C7-C8 -2°; C7-C8-C9-N10 26°; C8-C9-N10-H22 19° | 1.55